Isomers (computed, isolated molecules, 298.15 K)

**C16H18N4OS (±0.9 kcal/mol)**

isomer: relative enthalpy (kcal/mol)
N[C@H]1NCC[C@H](Oc2nccnc2/C=C/c2ccccc2)S1: 19.1
CN(c1ccccc1C(=O)Nc1cnccn1)[C@H]1CCCS1: 0.0

**C16H32N4O2 (±0.3 kcal/mol)**

OCC[C@H]1CCNC[C@H]1N[C@H]1CNCCC[C@@H]2COCN[C@H]21: 4.2
OCC[C@H]1CCNC[C@H]1N[C@H]1CNCCC[C@H]2COCN[C@@H]21: 4.0
OCC[C@H]1CCNC[C@H]1N[C@@H]1CNCCC[C@H]2COCN[C@@H]21: 0.7
OCC[C@H]1CCNC[C@H]1N[C@H]1CNCCC[C@H]2COCN[C@H]21: 0.0